Computed enthalpies of homolysis (gas phase, 298.15 K, machine-learned potential, ±2 kJ/mol)

C#CC1CCCC(N(C)C)N1

bond: radicals formed; enthalpy of homolysis (kJ/mol)
C-C: [C]#C + CN(C)C1CCC[CH]N1; 487
C-N: C#CC1CCC[CH]N1 + C[N]C; 313
C-N: C#CC1CCCC([N]C)N1 + [CH3]; 333
C-H: [C]#CC1CCCC(N(C)C)N1 + [H]; 557
C-H: C#C[C]1CCCC(N(C)C)N1 + [H]; 336
C-H: C#CC1[CH]CCC(N(C)C)N1 + [H]; 422
C-H: C#CC1C[CH]CC(N(C)C)N1 + [H]; 414
C-H: C#CC1CC[CH]C(N(C)C)N1 + [H]; 419
C-H: C#CC1CCC[C](N(C)C)N1 + [H]; 382
C-H: C#CC1CCCC(N([CH2])C)N1 + [H]; 381
N-H: C#CC1CCCC(N(C)C)[N]1 + [H]; 402

CSCC=CC(C)=O

C-S: [CH3] + CC(=O)C=CC[S]; 315
C-S: C[S] + [CH2]C=CC(C)=O; 238
C-C: [CH2]SC + [CH]=CC(C)=O; 395
C-C: [CH]=CCSC + C[C]=O; 405
C-C: CSCC=C[C]=O + [CH3]; 353
C-H: [CH2]SCC=CC(C)=O + [H]; 395
C-H: CS[CH]C=CC(C)=O + [H]; 331
C-H: CSC[C]=CC(C)=O + [H]; 456
C-H: CSCC=[C]C(C)=O + [H]; 458
C-H: [CH2]C(=O)C=CCSC + [H]; 405

Cc1ccc(CC(=N)OCCF)cc1

C-C: [CH3] + N=C(Cc1cc[c]cc1)OCCF; 433
C-C: Cc1cc[c]cc1 + [CH2]C(=N)OCCF; 411
C-C: [CH2]c1ccc(C)cc1 + N=[C]OCCF; 350
C-O: Cc1ccc(C[C]=N)cc1 + [O]CCF; 421
C-O: Cc1ccc(CC(=N)[O])cc1 + [CH2]CF; 340
C-C: [CH2]OC(=N)Cc1ccc(C)cc1 + [CH2]F; 380
C-F: [CH2]COC(=N)Cc1ccc(C)cc1 + [F]; 472
C-H: [CH2]c1ccc(CC(=N)OCCF)cc1 + [H]; 375
C-H: Cc1[c]cc(CC(=N)OCCF)cc1 + [H]; 471
C-H: Cc1c[c]c(CC(=N)OCCF)cc1 + [H]; 472
C-H: Cc1ccc([CH]C(=N)OCCF)cc1 + [H]; 365
N-H: Cc1ccc(CC(=[N])OCCF)cc1 + [H]; 417
C-H: Cc1ccc(CC(=N)O[CH]CF)cc1 + [H]; 407
C-H: Cc1ccc(CC(=N)OC[CH]F)cc1 + [H]; 416

COCC(=O)c1cccc(C(N)=O)c1

C-O: [CH3] + NC(=O)c1cccc(C(=O)C[O])c1; 350
C-O: C[O] + [CH2]C(=O)c1cccc(C(N)=O)c1; 325
C-C: [CH2]OC + NC(=O)c1cccc([C]=O)c1; 331
C-C: COC[C]=O + NC(=O)c1c[c]ccc1; 408
C-C: COCC(=O)c1c[c]ccc1 + N[C]=O; 422
C-N: COCC(=O)c1cccc([C]=O)c1 + [NH2]; 414
C-H: [CH2]OCC(=O)c1cccc(C(N)=O)c1 + [H]; 405
C-H: CO[CH]C(=O)c1cccc(C(N)=O)c1 + [H]; 353
C-H: COCC(=O)c1[c]ccc(C(N)=O)c1 + [H]; 469
C-H: COCC(=O)c1c[c]cc(C(N)=O)c1 + [H]; 473
C-H: COCC(=O)c1cc[c]c(C(N)=O)c1 + [H]; 467
N-H: COCC(=O)c1cccc(C([NH])=O)c1 + [H]; 466
C-H: COCC(=O)c1[c]c(C(N)=O)ccc1 + [H]; 460